Calculated reaction enthalpies from bond strengths (gas phase, 298.15 K, bond dissociation enthalpies in kJ/mol, from a machine-learned potential, ±2 kJ/mol)

Oc1cnc(O)cn1 + Br → Oc1cnc(Br)cn1 + O
Broken: C-O in Oc1cnc(O)cn1 475.9, Br-H in Br 364.7
Formed: C-Br in Oc1cnc(Br)cn1 327.1, O-H in O 496.4
ΔH = 840.6 - 823.5 = 17.1 kJ/mol